# Bonds broken and formed (computed, isolated molecules, 298.15 K, bond dissociation enthalpies in kJ/mol, from a machine-learned potential, ±3 kJ/mol)

Brc1cc(-c2ccccc2)ccn1 + CCl -> C + Clc1cc(-c2ccccc2)cc(Br)n1; broken H-C in Brc1cc(-c2ccccc2)ccn1 453.7, C-Cl in CCl 349.7; formed H-C in C 438.0, C-Cl in Clc1cc(-c2ccccc2)cc(Br)n1 390.2; ΔH 803.4 - 828.2 = -24.8 kJ/mol